## Computed acidities of CP(C)c1cnc2c(C(=O)OC(C)(S)S(N)(=O)=O)[nH]cc2c1 (isolated molecules, 298.15 K, ±3 kJ/mol)

ion formed	atom	deprotonation enthalpy (kJ/mol)
CP(C)c1cnc2c(C(=O)OC(C)(S)S(N)(=O)=O)[n-]cc2c1	N	1339
CP(C)c1cnc2c(C(=O)OC(C)([S-])S(N)(=O)=O)[nH]cc2c1	S	1362
CP(C)c1cnc2c(C(=O)OC(C)(S)S([NH-])(=O)=O)[nH]cc2c1	N	1431